Calculated electron affinities of radicals (isolated molecules, 298.15 K, machine-learned potential, ±0.02 eV)

{"radical": "[O]CC1OC1Cc1ccccc1", "anion": "[O-]CC1OC1Cc1ccccc1", "electron_affinity_ev": 2.417}